## Electron affinities of radicals (calculated, gas phase, 298.15 K, ±0.5 kcal/mol)

radical                        anion                           electron affinity (kcal/mol)
[O]C(=CC1CC1)Cc1ccc(Cl)cc1     [O-]C(=CC1CC1)Cc1ccc(Cl)cc1     45.1
[O]C(=CC1CCC1)CS               [O-]C(=CC1CCC1)CS               50.1
[O]C(=CCl)CBr                  [O-]C(=CCl)CBr                  56.8
[O]C(=CCF)Cc1ccc(C(F)(F)F)cc1  [O-]C(=CCF)Cc1ccc(C(F)(F)F)cc1  61.9
OC(=CC1CCC1)C[S]               OC(=CC1CCC1)C[S-]               62.0